Calculated proton affinities of CC(C)c1nccc(C(=O)O)n1 (gas phase, 298.15 K, ±2 kJ/mol)

ion formed: atom | proton affinity (kJ/mol)
- CC(C)c1nccc(C(=O)O)[nH+]1: N | 908.0
- CC(C)c1nc(C(=O)O)cc[nH+]1: N | 892.1
- CC(C)c1nccc(C(O)=[OH+])n1: O | 826.3